**Heats of reaction (calculated, isolated molecules, 298.15 K, from a machine-learned potential, ±0.7 kcal/mol)**

reaction                                                   type                               heat of reaction (kcal/mol)  Gibbs energy of reaction (kcal/mol)
CCc1cc(C(=O)O)n[nH]1 + ClCl → CCc1[nH]nc(C(=O)O)c1Cl + Cl  chlorination of the aromatic ring  -24.5                        -24.0